Electron affinities of radicals, calculated (gas phase, 298.15 K, from a machine-learned potential, ±0.019 eV)

| radical | anion | electron affinity (eV) |
| --- | --- | --- |
| C1CC2C[N]SC2CS1 | C1CC2C[N-]SC2CS1 | 0.874 |
| COCC(=O)C=C([O])F | COCC(=O)C=C([O-])F | 3.316 |
| [O]CC1C=CC1 | [O-]CC1C=CC1 | 1.891 |
| CN(C)C(=O)[CH]P(C)C | CN(C)C(=O)[CH-]P(C)C | 1.874 |
| [O]c1cc(Cl)n[nH]1 | [O-]c1cc(Cl)n[nH]1 | 2.597 |
| OC1=CC(Cl)=N[N]1 | Oc1cc(Cl)n[n-]1 | 2.969 |
| CC[N]C(=O)CF | CC[N-]C(=O)CF | 2.915 |
| CCNC(=O)[CH]F | CCNC(=O)[CH-]F | 1.397 |
| [O]c1cscn1 | [O-]c1cscn1 | 2.253 |